# Electron affinities of radicals, computed (isolated molecules, 298.15 K, ±0.02 eV)

radical	anion	electron affinity (eV)
CCCC([O])C[N+](=O)[O-]	CCCC([O-])C[N+](=O)[O-]	2.774